Calculated reaction thermochemistry (gas phase, 298.15 K, from a machine-learned potential, ±0.02 eV)

reaction: type; ΔH (eV)
N#CCC(=O)S + C (methane) = CC#N (acetonitrile) + CC(=O)S: exchange of groups with methane; -0.151
NCC(=O)S + C (methane) = CC(=O)S + CN (methylamine): exchange of groups with methane; 0.201
O=C(S)CB(O)O + C (methane) = CCB(O)O + O=CS: exchange of groups with methane; 0.677
O=C(S)CCF + ClCl (chlorine) = O=C(S)C(Cl)CF + Cl (hydrogen chloride): chlorination of a saturated carbon; -1.078
O=C(S)CCO + ClCl (chlorine) = O=C(S)C(Cl)CO + Cl (hydrogen chloride): chlorination of a saturated carbon; -1.118
O=C(S)CS + ClCl (chlorine) = O=C(S)C(S)Cl + Cl (hydrogen chloride): chlorination of a saturated carbon; -1.099
O=C(S)C[N+](=O)[O-] + ClCl (chlorine) = O=C(S)C(Cl)[N+](=O)[O-] + Cl (hydrogen chloride): chlorination of a saturated carbon; -0.946
O=C(S)C[SiH3] + C (methane) = CC[SiH3] + O=CS: exchange of groups with methane; 0.485